# Deprotonation enthalpies, calculated (isolated molecules, 298.15 K, ±2 kJ/mol)

## CC(C)C1CCN(N)C1

ion formed	atom	deprotonation enthalpy (kJ/mol)
CC(C)C1CCN([NH-])C1	N	1638

## CN(C)C1CC(c2ccccc2)C(=O)O1

ion formed	atom	deprotonation enthalpy (kJ/mol)
CN(C)C1C[C-](c2ccccc2)C(=O)O1	C	1448

## O=C(OCC(F)(F)F)C(O)S

ion formed	atom	deprotonation enthalpy (kJ/mol)
O=C(OCC(F)(F)F)C(O)[S-]	S	1391
O=C(OCC(F)(F)F)[C-](O)S	C	1479